Enthalpies of isomers, computed (gas phase, 298.15 K, from a machine-learned potential, ±1 kJ/mol):

C5H4ClF3O3:

isomer	ΔH relative to the lowest isomer listed (kJ/mol)
O=C(/C=C(/O)OC(F)(F)F)CCl	61.1
O=C(/C=C(\O)OC(F)(F)F)CCl	0.0

C11H21NS:

isomer	ΔH relative to the lowest isomer listed (kJ/mol)
CC[C@H]1NCCC[C@H]2CCCS[C@@H]21	0.0
CC[C@H]1NCCC[C@@H]2CCCS[C@@H]21	6.1
CC[C@H]1NCCC[C@@H]2CCCS[C@H]21	1.0
CC[C@H]1NCCC[C@H]2CCCS[C@H]21	19.3

C12H24N6O2:

isomer	ΔH relative to the lowest isomer listed (kJ/mol)
CN[C@](O)([C@@H](c1nc[nH]n1)N(C)C)N1COC[C@@H](C)C1	30.6
CN[C@](O)([C@H](c1nc[nH]n1)N(C)C)N1COC[C@H](C)C1	0.0
CN[C@](O)([C@@H](c1nc[nH]n1)N(C)C)N1COC[C@H](C)C1	16.0
CN[C@](O)([C@H](c1nc[nH]n1)N(C)C)N1COC[C@@H](C)C1	12.6